# Conformers of C#Cc1coc(SC)n1, calculated (gas phase, atoms numbered as in the SMILES, hydrogens last, from a machine-learned potential, ±0.4 kJ/mol)

conformer  shape             relative energy (kJ/mol)
1          O5-C6-S7-C8 180°  0.00
2          O5-C6-S7-C8 0°    8.53

14
C#Cc1coc(SC)n1 conformer 1, 0.00 kJ/mol
C -3.309 1.108 -1.111
C -2.120 0.993 -0.943
C -0.722 0.858 -0.746
C 0.275 1.597 -1.284
O 1.465 1.112 -0.815
C 1.106 0.087 -0.004
S 2.406 -0.760 0.766
C 1.410 -1.950 1.679
N -0.166 -0.122 0.086
H -4.355 1.207 -1.258
H 0.314 2.431 -1.958
H 0.749 -1.434 2.368
H 0.830 -2.558 0.994
H 2.118 -2.568 2.226

14
C#Cc1coc(SC)n1 conformer 2, 8.53 kJ/mol
C -3.409 2.080 -1.192
C -2.422 1.489 -0.830
C -1.260 0.799 -0.398
C -0.541 1.000 0.731
O 0.497 0.107 0.737
C 0.336 -0.592 -0.415
S 1.462 -1.849 -0.816
C 2.555 -1.762 0.615
N -0.678 -0.238 -1.132
H -4.279 2.593 -1.517
H -0.617 1.671 1.564
H 3.029 -0.788 0.683
H 2.016 -1.987 1.529
H 3.311 -2.523 0.441